Conformers (calculated, gas phase, atoms numbered as in the SMILES, hydrogens last, from a machine-learned potential, ±0.4 kJ/mol)

O=C(O[C@H]1N[C@H](O)O[C@@H]2NCNC[C@@H]21)c1ccsn1:

| conformer | shape | ΔE (kJ/mol) |
| --- | --- | --- |
| 1 | O1-C2-O3-C4 0°; C2-O3-C4-N5 156°; N5-C6-O7-H23 173°; O1-C2-C15-C16 -4°; O3 on C4 axial; O7 on C6 equatorial; N10 on C9 equatorial; C13 on C14 axial; O8 on C9 axial; C4 on C14 equatorial | 0.00 |
| 2 | O1-C2-O3-C4 0°; C2-O3-C4-N5 157°; N5-C6-O7-H23 -59°; O1-C2-C15-C16 -1° | 20.21 |
| 3 | O1-C2-O3-C4 2°; C2-O3-C4-N5 131°; N5-C6-O7-H23 -158°; O1-C2-C15-C16 -5° | 22.54 |
| 4 | O1-C2-O3-C4 2°; C2-O3-C4-N5 159°; N5-C6-O7-H23 -58°; O1-C2-C15-C16 -174° | 26.78 |
| 5 | O1-C2-O3-C4 0°; C2-O3-C4-N5 71°; N5-C6-O7-H23 -56°; O1-C2-C15-C16 -176° | 29.80 |

O=[N+]([O-])[C@H]1C[C@H]1/C=C\F:

| conformer | shape | ΔE (kJ/mol) |
| --- | --- | --- |
| 1 | O1-N2-C4-C5 -17°; C5-C6-C7-C8 -150° | 0.00 |
| 2 | O1-N2-C4-C5 164°; C5-C6-C7-C8 -46° | 8.89 |

O=[N+]([O-])[C@H]1C[C@@H]1/C=C\F:

| conformer | shape | ΔE (kJ/mol) |
| --- | --- | --- |
| 1 | O1-N2-C4-C5 148°; C5-C6-C7-C8 -34° | 0.00 |
| 2 | O1-N2-C4-C5 -32°; C5-C6-C7-C8 35° | 0.44 |

CC(C)CCCN=[N+]=[N-]:

| conformer | shape | ΔE (kJ/mol) |
| --- | --- | --- |
| 1 | C1-C2-C4-C5 -176°; C2-C4-C5-C6 175°; C4-C5-C6-N7 -62°; C5-C6-N7-N8 -62° | 0.00 |
| 2 | C1-C2-C4-C5 -62°; C2-C4-C5-C6 -176°; C4-C5-C6-N7 -64°; C5-C6-N7-N8 176° | 0.77 |
| 3 | C1-C2-C4-C5 -58°; C2-C4-C5-C6 -56°; C4-C5-C6-N7 -58°; C5-C6-N7-N8 171° | 1.25 |
| 4 | C1-C2-C4-C5 -174°; C2-C4-C5-C6 175°; C4-C5-C6-N7 179°; C5-C6-N7-N8 179° | 1.31 |

O=C(OC1CCCCC1)[C@H]1CCCNC1:

| conformer | shape | ΔE (kJ/mol) |
| --- | --- | --- |
| 1 | O1-C2-O3-C4 1°; C2-O3-C4-C5 -158°; O1-C2-C10-C11 -116°; O3 on C4 equatorial; C2 on C10 equatorial | 0.00 |
| 2 | O1-C2-O3-C4 -2°; C2-O3-C4-C5 158°; O1-C2-C10-C11 -16°; O3 on C4 equatorial; C2 on C10 equatorial | 2.07 |
| 3 | O1-C2-O3-C4 3°; C2-O3-C4-C5 80°; O1-C2-C10-C11 -110°; O3 on C4 equatorial; C2 on C10 equatorial | 3.56 |
| 4 | O1-C2-O3-C4 1°; C2-O3-C4-C5 -65°; O1-C2-C10-C11 -107°; O3 on C4 equatorial; C2 on C10 equatorial | 14.72 |
| 5 | O1-C2-O3-C4 -2°; C2-O3-C4-C5 163°; O1-C2-C10-C11 -14° | 27.09 |

CC(=O)N[C@]12C[C@](CN)(CCc3cccnc3)O[C@H]1CC[C@H]2C=O:

| conformer | shape | ΔE (kJ/mol) |
| --- | --- | --- |
| 1 | C1-C2-N4-C5 178°; C2-N4-C5-C6 -68°; C6-C7-C8-N9 178°; C7-C8-N9-H33 -179°; C6-C7-C10-C11 78° | 0.00 |
| 2 | C1-C2-N4-C5 178°; C2-N4-C5-C6 -67°; C6-C7-C8-N9 180°; C7-C8-N9-H33 -63°; C6-C7-C10-C11 73° | 3.22 |
| 3 | C1-C2-N4-C5 -177°; C2-N4-C5-C6 56°; C6-C7-C8-N9 61°; C7-C8-N9-H33 -175°; C6-C7-C10-C11 -157° | 11.66 |
| 4 | C1-C2-N4-C5 176°; C2-N4-C5-C6 170°; C6-C7-C8-N9 -61°; C7-C8-N9-H33 -170°; C6-C7-C10-C11 55° | 12.48 |
| 5 | C1-C2-N4-C5 -178°; C2-N4-C5-C6 95°; C6-C7-C8-N9 60°; C7-C8-N9-H33 -177°; C6-C7-C10-C11 -154° | 14.15 |